Calculated electron affinities of radicals (isolated molecules, 298.15 K, machine-learned potential, ±0.4 kcal/mol):

{"radical": "COC(=O)OC[S]", "anion": "COC(=O)OC[S-]", "electron_affinity_kcal_per_mol": 56.7}